**Geometry (computed, gas phase, Å, at the energy minimum)**

CO[C@H]1CC[C@@H]1[C@@H](S)COCc1cccc(C(F)(F)F)c1, C15H19F3O2S:

40
CO[C@H]1CC[C@@H]1[C@@H](S)COCc1cccc(C(F)(F)F)c1 C15H19F3O2S
C 1.924 0.177 2.642
O 1.085 -0.607 1.820
C 1.792 -1.654 1.214
C 2.261 -2.850 2.067
C 1.859 -3.759 0.881
C 0.944 -2.622 0.378
C 0.819 -2.371 -1.110
S 0.105 -3.799 -1.984
C 0.066 -1.091 -1.417
O -1.247 -1.211 -0.906
C -2.104 -0.182 -1.350
C -1.752 1.179 -0.799
C -1.248 1.307 0.497
C -0.962 2.563 1.014
C -1.179 3.708 0.253
C -1.677 3.577 -1.036
C -1.905 4.779 -1.902
F -1.101 4.773 -2.976
F -3.161 4.820 -2.368
F -1.686 5.926 -1.253
C -1.956 2.319 -1.564
H 2.748 0.608 2.065
H 2.340 -0.415 3.461
H 1.318 0.979 3.054
H 2.627 -1.252 0.621
H 1.585 -2.986 2.911
H 3.293 -2.872 2.409
H 1.393 -4.713 1.106
H 2.691 -3.922 0.197
H -0.044 -2.699 0.834
H 1.820 -2.277 -1.539
H -1.128 -3.643 -1.488
H 0.033 -0.926 -2.499
H 0.579 -0.244 -0.946
H -3.101 -0.468 -1.014
H -2.114 -0.143 -2.445
H -1.053 0.418 1.082
H -0.568 2.655 2.017
H -0.962 4.687 0.652
H -2.333 2.234 -2.576

Rotational constants (GHz): 0.508, 0.125, 0.107

CO[C@H]1CC[C@H]1COc1nccc2c3c(cnc12)CCCCCC3, C20H26N2O2:

50
CO[C@H]1CC[C@H]1COc1nccc2c3c(cnc12)CCCCCC3 C20H26N2O2
C 3.140 -3.671 4.092
O 2.420 -4.607 3.317
C 2.598 -4.382 1.945
C 1.907 -5.383 1.018
C 1.574 -4.197 0.079
C 1.806 -3.231 1.266
C 0.527 -2.913 2.007
O -0.316 -2.062 1.216
C -0.045 -0.756 1.236
N 0.918 -0.287 1.981
C 1.128 1.059 1.971
C 0.396 1.946 1.240
C -0.657 1.458 0.416
C -1.480 2.285 -0.402
C -2.418 1.662 -1.201
C -2.546 0.255 -1.127
N -1.827 -0.533 -0.361
C -0.880 0.066 0.397
C -3.236 2.401 -2.217
C -2.528 2.448 -3.579
C -1.086 2.948 -3.539
C -0.886 4.329 -2.893
C -0.350 4.321 -1.461
C -1.307 3.780 -0.390
H 2.848 -2.644 3.852
H 2.917 -3.874 5.135
H 4.217 -3.776 3.926
H 3.666 -4.293 1.712
H 2.504 -6.203 0.628
H 1.016 -5.782 1.498
H 0.584 -4.173 -0.372
H 2.324 -4.072 -0.699
H 2.351 -2.311 1.064
H 0.726 -2.439 2.965
H -0.069 -3.809 2.168
H 1.940 1.401 2.598
H 0.634 2.997 1.284
H -3.298 -0.230 -1.742
H -4.202 1.908 -2.340
H -3.443 3.415 -1.878
H -3.113 3.083 -4.248
H -2.534 1.445 -4.012
H -0.458 2.215 -3.025
H -0.727 2.980 -4.568
H -1.824 4.893 -2.926
H -0.177 4.898 -3.496
H -0.093 5.346 -1.188
H 0.580 3.747 -1.430
H -2.279 4.262 -0.508
H -0.942 4.082 0.590

Rotational constants (GHz): 0.583, 0.105, 0.098

CO[C@H]1CC[C@@H]1Cl, C5H9ClO:

16
CO[C@H]1CC[C@@H]1Cl C5H9ClO
C -1.379 -1.447 1.295
O -1.025 -0.084 1.145
C -0.421 0.166 -0.083
C 0.056 1.606 -0.304
C 1.274 1.029 -1.065
C 1.032 -0.285 -0.312
Cl 1.328 -1.810 -1.175
H -1.908 -1.537 2.239
H -0.495 -2.087 1.310
H -2.032 -1.771 0.480
H -1.046 -0.183 -0.913
H 0.348 2.046 0.647
H -0.610 2.277 -0.836
H 1.063 0.906 -2.125
H 2.241 1.505 -0.935
H 1.574 -0.329 0.630

Rotational constants (GHz): 2.628, 1.916, 1.177

CO[C@H]1CC[C@H]1OC[C@H]1CCC[C@H](N(C)C)C1, C14H27NO2:

44
CO[C@H]1CC[C@H]1OC[C@H]1CCC[C@H](N(C)C)C1 C14H27NO2
C 1.638 4.039 -1.614
O 2.296 2.920 -1.060
C 2.302 1.838 -1.934
C 2.875 0.538 -1.371
C 1.793 -0.221 -2.175
C 0.975 1.093 -2.241
O 0.100 1.247 -1.154
C -1.081 0.482 -1.295
C -1.909 0.623 -0.028
C -3.160 -0.251 -0.095
C -2.831 -1.731 0.070
C -2.010 -2.000 1.329
C -0.727 -1.171 1.357
N 0.044 -1.399 2.586
C 1.329 -0.718 2.530
C 0.289 -2.812 2.824
C -1.096 0.307 1.229
H 1.702 4.843 -0.887
H 2.120 4.356 -2.544
H 0.587 3.816 -1.812
H 2.783 2.106 -2.884
H 3.920 0.317 -1.567
H 2.676 0.488 -0.302
H 1.309 -1.062 -1.686
H 2.143 -0.528 -3.159
H 0.464 1.324 -3.181
H -0.826 -0.565 -1.486
H -1.656 0.842 -2.158
H -2.213 1.671 0.033
H -3.694 -0.082 -1.033
H -3.835 0.050 0.710
H -3.754 -2.312 0.108
H -2.279 -2.093 -0.801
H -2.595 -1.749 2.219
H -1.787 -3.065 1.376
H -0.108 -1.469 0.488
H 1.935 -1.050 1.670
H 1.203 0.358 2.463
H 1.885 -0.933 3.440
H -0.632 -3.336 3.060
H 0.956 -2.913 3.678
H 0.764 -3.308 1.961
H -0.211 0.936 1.223
H -1.684 0.571 2.112

Rotational constants (GHz): 0.661, 0.287, 0.242

CO[C@H]1CC[C@@H]1OC[C@H]1CCC[C@H](N(C)C)C1, C14H27NO2:

44
CO[C@H]1CC[C@@H]1OC[C@H]1CCC[C@H](N(C)C)C1 C14H27NO2
C 0.880 -4.773 -2.091
O 0.314 -5.127 -0.844
C -0.550 -4.138 -0.371
C -1.164 -4.401 1.006
C -1.054 -2.883 1.285
C 0.029 -2.832 0.184
O 0.049 -1.751 -0.706
C 0.476 -0.558 -0.075
C 0.358 0.590 -1.062
C -1.083 0.810 -1.526
C -1.960 1.404 -0.427
C -1.361 2.698 0.116
C 0.051 2.466 0.642
N 0.583 3.667 1.291
C 0.920 4.747 0.381
C 1.712 3.373 2.153
C 0.932 1.883 -0.471
H 1.534 -5.587 -2.389
H 1.456 -3.848 -2.017
H 0.101 -4.637 -2.847
H -1.318 -3.894 -1.116
H -2.145 -4.864 1.043
H -0.464 -4.970 1.615
H -0.787 -2.568 2.290
H -1.945 -2.350 0.953
H 1.025 -3.015 0.607
H 1.519 -0.664 0.250
H -0.131 -0.383 0.819
H 0.960 0.309 -1.930
H -1.068 1.502 -2.373
H -1.497 -0.131 -1.886
H -2.075 0.685 0.389
H -2.962 1.590 -0.816
H -1.973 3.113 0.917
H -1.336 3.437 -0.691
H -0.025 1.726 1.445
H 1.138 5.641 0.964
H 1.800 4.532 -0.243
H 0.081 4.970 -0.273
H 1.978 4.270 2.712
H 2.608 3.043 1.607
H 1.437 2.597 2.866
H 1.011 2.619 -1.276
H 1.946 1.704 -0.103

Rotational constants (GHz): 0.999, 0.181, 0.179

CO[C@H]1CC[C@@H]1OC[C@H]1CCC[C@@H](N(C)C)C1, C14H27NO2:

44
CO[C@H]1CC[C@@H]1OC[C@H]1CCC[C@@H](N(C)C)C1 C14H27NO2
C 0.068 -4.141 -1.710
O -0.889 -3.838 -2.706
C -1.088 -2.460 -2.823
C -2.163 -2.026 -3.824
C -2.530 -0.881 -2.850
C -1.864 -1.716 -1.732
O -1.080 -1.078 -0.765
C -1.865 -0.371 0.178
C -0.954 0.290 1.193
C -0.128 -0.736 1.964
C 0.790 -0.060 2.977
C 1.689 0.971 2.300
C 0.845 2.016 1.564
N 1.587 3.126 0.961
C 2.144 4.022 1.955
C 2.620 2.719 0.025
C -0.047 1.330 0.536
H 1.038 -3.695 -1.953
H 0.166 -5.222 -1.677
H -0.247 -3.772 -0.732
H -0.140 -1.938 -3.001
H -2.947 -2.779 -3.870
H -1.843 -1.767 -4.829
H -3.578 -0.620 -2.742
H -1.942 0.015 -3.045
H -2.592 -2.392 -1.267
H -2.470 0.386 -0.336
H -2.550 -1.068 0.679
H -1.609 0.808 1.905
H 0.473 -1.306 1.251
H -0.791 -1.446 2.464
H 1.395 -0.807 3.493
H 0.184 0.438 3.741
H 2.333 1.451 3.039
H 2.340 0.461 1.584
H 0.184 2.483 2.305
H 2.530 4.912 1.459
H 2.968 3.579 2.534
H 1.364 4.331 2.650
H 2.206 2.063 -0.737
H 3.464 2.204 0.507
H 3.012 3.605 -0.471
H -0.642 2.086 0.020
H 0.562 0.823 -0.215

Rotational constants (GHz): 0.806, 0.198, 0.188